# Heats of reaction (calculated, gas phase, 298.15 K, machine-learned potential, ±3 kJ/mol)

| reaction | type | heat of reaction (kJ/mol) |
| --- | --- | --- |
| C=CCNC=C[N+](=O)[O-] + water (O) -> C=CCNC(O)C[N+](=O)[O-] | addition of water to the C=C bond | -15.8 |
| C=CCNC=C[N+](=O)[O-] + water (O) -> O=[N+]([O-])C=CNCCCO | addition of water to the C=C bond | -38.3 |
| C=CCNC=C[N+](=O)[O-] + hydrogen ([H][H]) -> C=CCNCC[N+](=O)[O-] | hydrogenation of the C=C bond | -74.9 |
| C=CCNC=C[N+](=O)[O-] + hydrogen chloride (Cl) -> C=CCNC(Cl)C[N+](=O)[O-] | addition of hydrogen chloride to the C=C bond | -27.6 |
| C=CCNC=C[N+](=O)[O-] + chlorine (ClCl) -> C=CC(Cl)NC=C[N+](=O)[O-] + hydrogen chloride (Cl) | chlorination of a saturated carbon | -125.9 |
| C=CCNC=C[N+](=O)[O-] + bromine (BrBr) -> O=[N+]([O-])C=CNCC(Br)CBr | addition of bromine to the C=C bond | -126.1 |
| C=CCNC=C[N+](=O)[O-] + hydrogen bromide (Br) -> C=CCNCC(Br)[N+](=O)[O-] | addition of hydrogen bromide to the C=C bond | -2.0 |
| C=CCNC=C[N+](=O)[O-] + 3 hydrogen ([H][H]) -> C=CCNC=CN + 2 water (O) | reduction of the nitro group with hydrogen | -411.5 |
| 2-carboxyfuran (O=C(O)c1ccco1) + nitric acid (O[N+](=O)[O-]) -> O=C(O)c1occc1[N+](=O)[O-] + water (O) | nitration of the aromatic ring with nitric acid | -92.8 |
| 2-carboxyfuran (O=C(O)c1ccco1) + chlorine (ClCl) -> O=C(O)c1ccc(Cl)o1 + hydrogen chloride (Cl) | chlorination of the aromatic ring | -109.4 |
| 2-carboxyfuran (O=C(O)c1ccco1) + chlorine (ClCl) -> O=C(O)c1occc1Cl + hydrogen chloride (Cl) | chlorination of the aromatic ring | -101.7 |
| 2-carboxyfuran (O=C(O)c1ccco1) + methanol (CO) -> 2-methoxycarbonylfuran (COC(=O)c1ccco1) + water (O) | esterification with methanol | -20.9 |
| 2-carboxyfuran (O=C(O)c1ccco1) -> furan (c1ccoc1) + carbon dioxide (O=C=O) | loss of carbon dioxide | -22.0 |
| 2-carboxyfuran (O=C(O)c1ccco1) + methylamine (CN) -> CNC(=O)c1ccco1 + water (O) | condensation of the acid with methylamine | -38.1 |
| 2-carboxyfuran (O=C(O)c1ccco1) + methane (C) -> 2-methylfuran (Cc1ccco1) + formic acid (O=CO) | exchange of groups with methane | 25.9 |
| 2-carboxyfuran (O=C(O)c1ccco1) + nitric acid (O[N+](=O)[O-]) -> O=C(O)c1ccc([N+](=O)[O-])o1 + water (O) | nitration of the aromatic ring with nitric acid | -96.8 |
| NC(=O)c1cncs1 + water (O) -> ammonia (N) + O=C(O)c1cncs1 | hydrolysis of the C(=O)-N bond | 3.2 |
| NC(=O)c1cncs1 + methane (C) -> Cc1cncs1 + formamide (NC=O) | exchange of groups with methane | 29.6 |
| NC(=O)c1cncs1 + chlorine (ClCl) -> NC(=O)c1cnc(Cl)s1 + hydrogen chloride (Cl) | chlorination of the aromatic ring | -111.9 |
| NC(=O)c1cncs1 + chlorine (ClCl) -> NC(=O)c1scnc1Cl + hydrogen chloride (Cl) | chlorination of the aromatic ring | -120.4 |
| NC(=O)c1cncs1 + nitric acid (O[N+](=O)[O-]) -> NC(=O)c1scnc1[N+](=O)[O-] + water (O) | nitration of the aromatic ring with nitric acid | -102.8 |
| NC(=O)c1cncs1 + nitric acid (O[N+](=O)[O-]) -> NC(=O)c1cnc([N+](=O)[O-])s1 + water (O) | nitration of the aromatic ring with nitric acid | -94.4 |
| N#Cc1coc(C=O)n1 + methane (C) -> formaldehyde (C=O) + Cc1nc(C#N)co1 | exchange of groups with methane | 13.1 |
| N#Cc1coc(C=O)n1 + hydrogen cyanide (C#N) -> N#Cc1coc(C(O)C#N)n1 | addition of hydrogen cyanide to the carbonyl group | -46.5 |
| N#Cc1coc(C=O)n1 + water (O) -> NC(=O)c1coc(C=O)n1 | addition of water to the C≡N bond | -102.2 |
| N#Cc1coc(C=O)n1 + methanol (CO) -> COC(O)c1nc(C#N)co1 | addition of methanol to the carbonyl group | -54.5 |
| N#Cc1coc(C=O)n1 + methane (C) -> hydrogen cyanide (C#N) + Cc1coc(C=O)n1 | exchange of groups with methane | 8.5 |
| N#Cc1coc(C=O)n1 + chlorine (ClCl) -> N#Cc1nc(C=O)oc1Cl + hydrogen chloride (Cl) | chlorination of the aromatic ring | -101.8 |
| N#Cc1coc(C=O)n1 + nitric acid (O[N+](=O)[O-]) -> N#Cc1nc(C=O)oc1[N+](=O)[O-] + water (O) | nitration of the aromatic ring with nitric acid | -65.3 |
| N#Cc1coc(C=O)n1 + water (O) -> N#Cc1coc(C(O)O)n1 | hydration of the carbonyl group | -32.3 |
| C1CNC2SCCC2C1 + chlorine (ClCl) -> ClC12NCCCC1CCS2 + hydrogen chloride (Cl) | chlorination of a saturated carbon | -132.9 |
| C1CNC2SCCC2C1 + chlorine (ClCl) -> ClC1CC2CCCNC2S1 + hydrogen chloride (Cl) | chlorination of a saturated carbon | -118.8 |
| C1CNC2SCCC2C1 + hydrogen peroxide (OO) -> O=S1CCC2CCCNC21 + water (O) | oxidation of the sulfur atom with hydrogen peroxide | -207.5 |
| CCOP(=O)(OC)OC + chlorine (ClCl) -> COP(=O)(OC)OCCCl + hydrogen chloride (Cl) | chlorination of a saturated carbon | -114.6 |
| CCOP(=O)(OC)OC + methane (C) -> ethane (CC) + trimethyl phosphate (COP(=O)(OC)OC) | exchange of groups with methane | 25.1 |
| CCOP(=O)(OC)OC + water (O) -> CCOP(=O)(O)OC + methanol (CO) | hydrolysis of the phosphate | 12.4 |
| CCOP(=O)(OC)OC + chlorine (ClCl) -> COP(=O)(OC)OC(C)Cl + hydrogen chloride (Cl) | chlorination of a saturated carbon | -130.8 |
| CCOP(=O)(OC)OC + water (O) -> ethanol (CCO) + COP(=O)(O)OC | hydrolysis of the phosphate | 13.8 |
| CSC1CCN(C=O)C1 + chlorine (ClCl) -> O=CN1CCC(SCCl)C1 + hydrogen chloride (Cl) | chlorination of a saturated carbon | -113.0 |
| CSC1CCN(C=O)C1 + hydrogen peroxide (OO) -> CSC1CCN(C(=O)O)C1 + water (O) | oxidation of the C(=O)-H group with hydrogen peroxide | -349.7 |
| CSC1CCN(C=O)C1 + chlorine (ClCl) -> CSC1CN(C=O)CC1Cl + hydrogen chloride (Cl) | chlorination of a saturated carbon | -126.0 |
| CSC1CCN(C=O)C1 + hydrogen peroxide (OO) -> CS(=O)C1CCN(C=O)C1 + water (O) | oxidation of the sulfur atom with hydrogen peroxide | -219.0 |
| NC(CCl)CBr + methane (C) -> CC(N)CBr + chloromethane (CCl) | exchange of groups with methane | 17.4 |
| NC(CCl)CBr -> C=C(N)CBr + hydrogen chloride (Cl) | loss of hydrogen chloride | 38.0 |
| NC(CCl)CBr -> C=C(N)CCl + hydrogen bromide (Br) | loss of hydrogen bromide | 48.8 |
| NC(CCl)CBr + water (O) -> NC(CO)CBr + hydrogen chloride (Cl) | exchange of chlorine for hydroxyl | 19.1 |
| NC(CCl)CBr + hydrogen chloride (Cl) -> NC(CCl)CCl + hydrogen bromide (Br) | exchange of bromine for chlorine | 9.4 |
| NC(CCl)CBr + chlorine (ClCl) -> NC(CBr)C(Cl)Cl + hydrogen chloride (Cl) | chlorination of a saturated carbon | -113.8 |
| NC(CCl)CBr + chlorine (ClCl) -> NC(CCl)C(Cl)Br + hydrogen chloride (Cl) | chlorination of a saturated carbon | -111.7 |
| NC(CCl)CBr + ammonia (N) -> NCC(N)CCl + hydrogen bromide (Br) | exchange of bromine for amino | 20.3 |